Vibrations (calculated, gas phase, harmonic)

**COCCOC(=N)CC(F)F, C6H11F2NO2**

Vibrational wavenumbers, cm⁻¹: 26, 35, 43, 75, 101, 119, 161, 211, 268, 323, 385, 414, 434, 464, 514, 563, 615, 711, 845, 853, 854, 910, 958, 1007, 1052, 1090, 1114, 1121, 1129, 1152, 1180, 1188, 1236, 1243, 1310, 1316, 1338, 1380, 1404, 1413, 1431, 1439, 1468, 1477, 1483, 1496, 1500, 1523, 1718, 3003, 3036, 3073, 3074, 3077, 3098, 3126, 3136, 3143, 3145, 3537
Zero-point energy: 112.3 kcal/mol
Entropy at 298.15 K (vibrations below 60 cm^-1 counted as 60): 462.6 J/(mol K)
Rotational constants (GHz): 2.067, 0.506, 0.462

**CC[C@@H](OC(=O)N1C[C@H]1S(N)(=O)=O)C(F)F, C7H12F2N2O4S**

Vibrational wavenumbers, cm⁻¹: 27, 41, 64, 74, 99, 101, 144, 159, 176, 198, 228, 247, 272, 285, 304, 327, 373, 395, 429, 447, 480, 528, 548, 559, 591, 639, 658, 714, 748, 785, 806, 849, 894, 904, 953, 990, 1004, 1006, 1049, 1079, 1106, 1119, 1120, 1132, 1144, 1164, 1179, 1200, 1208, 1254, 1304, 1316, 1333, 1358, 1398, 1419, 1421, 1427, 1433, 1445, 1493, 1508, 1509, 1518, 1591, 1767, 3044, 3066, 3098, 3109, 3126, 3127, 3131, 3143, 3181, 3248, 3476, 3635
Zero-point energy: 133.5 kcal/mol
Entropy at 298.15 K (vibrations below 60 cm^-1 counted as 60): 539.0 J/(mol K)
Rotational constants (GHz): 0.864, 0.300, 0.266

**CCC/C=C/c1cccc(C(N)=O)c1, C12H15NO**

Vibrational wavenumbers, cm⁻¹: 12, 43, 58, 79, 88, 126, 155, 216, 229, 281, 306, 319, 365, 381, 398, 412, 474, 497, 536, 580, 618, 623, 698, 736, 754, 782, 811, 834, 889, 896, 929, 942, 946, 990, 995, 997, 1016, 1082, 1096, 1102, 1120, 1133, 1157, 1190, 1234, 1247, 1290, 1303, 1328, 1344, 1347, 1371, 1379, 1389, 1420, 1477, 1486, 1497, 1506, 1513, 1517, 1623, 1631, 1654, 1707, 1757, 3022, 3032, 3036, 3067, 3076, 3109, 3120, 3135, 3142, 3175, 3187, 3204, 3207, 3600, 3732
Zero-point energy: 154.0 kcal/mol
Entropy at 298.15 K (vibrations below 60 cm^-1 counted as 60): 499.2 J/(mol K)
Rotational constants (GHz): 1.183, 0.313, 0.265

**CCC/C=C\c1cccc(C(N)=O)c1, C12H15NO**

Vibrational wavenumbers, cm⁻¹: 29, 38, 56, 96, 110, 142, 166, 215, 245, 265, 300, 365, 372, 403, 424, 430, 472, 512, 539, 585, 622, 670, 707, 723, 742, 760, 783, 826, 888, 901, 922, 934, 955, 994, 998, 1004, 1016, 1067, 1096, 1118, 1122, 1135, 1140, 1190, 1224, 1250, 1284, 1303, 1315, 1330, 1345, 1376, 1384, 1419, 1444, 1472, 1498, 1504, 1509, 1518, 1519, 1621, 1630, 1653, 1691, 1754, 3026, 3033, 3035, 3064, 3090, 3109, 3117, 3138, 3159, 3176, 3186, 3203, 3227, 3600, 3733
Zero-point energy: 154.4 kcal/mol
Entropy at 298.15 K (vibrations below 60 cm^-1 counted as 60): 490.6 J/(mol K)
Rotational constants (GHz): 0.840, 0.516, 0.330

**O=C(O)c1cccc(NCCO)c1, C9H11NO3**

Vibrational wavenumbers, cm⁻¹: 45, 55, 71, 106, 154, 159, 224, 244, 260, 290, 373, 422, 431, 457, 525, 526, 592, 616, 640, 654, 696, 753, 769, 820, 883, 899, 917, 939, 967, 990, 1012, 1097, 1108, 1112, 1120, 1157, 1184, 1207, 1220, 1267, 1298, 1316, 1319, 1362, 1387, 1399, 1458, 1482, 1508, 1516, 1521, 1549, 1637, 1660, 1793, 2993, 3025, 3073, 3080, 3172, 3197, 3220, 3230, 3585, 3782, 3866
Zero-point energy: 122.1 kcal/mol
Entropy at 298.15 K (vibrations below 60 cm^-1 counted as 60): 462.7 J/(mol K)
Rotational constants (GHz): 1.582, 0.387, 0.316